## Conformers, calculated (gas phase, atoms numbered as in the SMILES, hydrogens last, ±0.1 kcal/mol)

### CS(=O)(=O)[C@@H](N)C(=O)OC[N+](=O)[O-]

conformer  shape                                                                                         ΔE (kcal/mol)
1          C1-S2-C5-N6 -74°; S2-C5-N6-H18 84°; S2-C5-C7-O8 -99°; C5-C7-O9-C10 -178°; C7-O9-C10-N11 77°   0.00
2          C1-S2-C5-N6 -174°; S2-C5-N6-H18 58°; S2-C5-C7-O8 92°; C5-C7-O9-C10 177°; C7-O9-C10-N11 -77°   0.46
3          C1-S2-C5-N6 174°; S2-C5-N6-H18 70°; S2-C5-C7-O8 -94°; C5-C7-O9-C10 -179°; C7-O9-C10-N11 82°   0.48
4          C1-S2-C5-N6 64°; S2-C5-N6-H18 -172°; S2-C5-C7-O8 -99°; C5-C7-O9-C10 178°; C7-O9-C10-N11 -80°  1.35
5          C1-S2-C5-N6 72°; S2-C5-N6-H18 62°; S2-C5-C7-O8 112°; C5-C7-O9-C10 -172°; C7-O9-C10-N11 80°    1.96

### O=C[C@@H]1CC[C@@H](C2CC2)C[C@H]1c1ccccc1

conformer  shape                                                                                                                    ΔE (kcal/mol)
1          O1-C2-C3-C4 8°; C5-C6-C7-C8 -154°; C10-C11-C12-C13 62°; C2 on C3 equatorial; C7 on C6 equatorial; C12 on C11 equatorial  0.00
2          O1-C2-C3-C4 7°; C5-C6-C7-C8 -27°; C10-C11-C12-C13 61°; C2 on C3 equatorial; C7 on C6 equatorial; C12 on C11 equatorial   1.64
3          O1-C2-C3-C4 5°; C5-C6-C7-C8 -35°; C10-C11-C12-C13 63°; C2 on C3 equatorial; C7 on C6 equatorial; C12 on C11 equatorial   1.65
4          O1-C2-C3-C4 7°; C5-C6-C7-C8 79°; C10-C11-C12-C13 63°; C2 on C3 equatorial; C7 on C6 equatorial; C12 on C11 equatorial    1.70
5          O1-C2-C3-C4 113°; C5-C6-C7-C8 -85°; C10-C11-C12-C13 -136°                                                                5.10

### O=C[C@@H]1CC[C@H](C2CC2)C[C@@H]1c1ccccc1

conformer  shape                                                                                                                 ΔE (kcal/mol)
1          O1-C2-C3-C4 -7°; C5-C6-C7-C8 154°; C10-C11-C12-C13 164°; C2 on C3 axial; C7 on C6 equatorial; C12 on C11 equatorial   0.00
2          O1-C2-C3-C4 -6°; C5-C6-C7-C8 -83°; C10-C11-C12-C13 159°; C2 on C3 axial; C7 on C6 equatorial; C12 on C11 equatorial   1.78
3          O1-C2-C3-C4 106°; C5-C6-C7-C8 -79°; C10-C11-C12-C13 141°; C2 on C3 axial; C7 on C6 equatorial; C12 on C11 equatorial  2.25
4          O1-C2-C3-C4 23°; C5-C6-C7-C8 155°; C10-C11-C12-C13 -27°                                                               5.50

### CCOc1ccc(C)c(/C=N\O)c1CNC

conformer  shape                                                                                                                           ΔE (kcal/mol)
1          C1-C2-O3-C4 179°; C2-O3-C4-C5 1°; C7-C9-C10-N11 70°; C10-N11-O12-H28 178°; C9-C13-C14-N15 108°                                  0.00
2          C1-C2-O3-C4 75°; C2-O3-C4-C5 9°; C7-C9-C10-N11 119°; C10-N11-O12-H28 23°; C9-C13-C14-N15 96°; hydrogen bond O12-H···N15 1.90 Å  1.25
3          C1-C2-O3-C4 -77°; C2-O3-C4-C5 -6°; C7-C9-C10-N11 68°; C10-N11-O12-H28 178°; C9-C13-C14-N15 -86°                                 1.50
4          C1-C2-O3-C4 -180°; C2-O3-C4-C5 -2°; C7-C9-C10-N11 -70°; C10-N11-O12-H28 -176°; C9-C13-C14-N15 -104°                             1.56

### CCC/C(=N/O)c1ccccc1

conformer  shape                                                                     ΔE (kcal/mol)
1          C1-C2-C3-C4 -61°; C2-C3-C4-N5 120°; C4-N5-O6-H20 -176°; C3-C4-C7-C8 127°  0.00
2          C1-C2-C3-C4 178°; C2-C3-C4-N5 114°; C4-N5-O6-H20 -177°; C3-C4-C7-C8 127°  0.25
3          C1-C2-C3-C4 70°; C2-C3-C4-N5 102°; C4-N5-O6-H20 -176°; C3-C4-C7-C8 -49°   1.44
4          C1-C2-C3-C4 -71°; C2-C3-C4-N5 -12°; C4-N5-O6-H20 -177°; C3-C4-C7-C8 -54°  1.45

### C=C[C@@H](OC/C=C\[Si](C)(C)C)C(=C)C

conformer  shape                                                                                        ΔE (kcal/mol)
1          C1-C2-C3-O4 -2°; C2-C3-O4-C5 -168°; C3-O4-C5-C6 69°; O4-C5-C6-C7 -149°; C6-C7-Si8-C9 71°     0.00
2          C1-C2-C3-O4 -148°; C2-C3-O4-C5 -165°; C3-O4-C5-C6 -172°; O4-C5-C6-C7 138°; C6-C7-Si8-C9 58°  0.50
3          C1-C2-C3-O4 -9°; C2-C3-O4-C5 -170°; C3-O4-C5-C6 -177°; O4-C5-C6-C7 -2°; C6-C7-Si8-C9 -179°   0.67
4          C1-C2-C3-O4 132°; C2-C3-O4-C5 -169°; C3-O4-C5-C6 -173°; O4-C5-C6-C7 135°; C6-C7-Si8-C9 -62°  0.75